# Calculated tautomeric equilibria (isolated molecules, 298.15 K, ±0.5 kcal/mol)

tautomer A: tautomer B, ΔH (A to B) (kcal/mol), ΔG (A to B) (kcal/mol)
Cc1ccc(CC(O)=CC(N)=O)cc1: Cc1ccc(CC(=O)CC(N)=O)cc1, 1.7, 1.8
Cc1ccc(CC(O)=CC(=N)O)cc1: Cc1ccc(CC(=O)CC(N)=O)cc1, -13.7, -14.8
Cc1ccc(C=C(O)C=C(N)O)cc1: Cc1ccc(CC(=O)CC(N)=O)cc1, -23.2, -23.8
Cc1ccc(CC(=O)CC(=N)O)cc1: Cc1ccc(CC(=O)CC(N)=O)cc1, -12.6, -13.0
C=CCN=C(O)CC: C=CCNC(=O)CC, -13.1, -13.8
C=CCNC(O)=CC: C=CCNC(=O)CC, -24.8, -24.5
CN(CCN)C(O)=Cc1ccccc1: CN(CCN)C(=O)Cc1ccccc1, -21.1, -21.1
NCC=C(O)CS: NCCC(=O)CS, -10.5, -10.6
NCCC(O)=CS: NCCC(=O)CS, -5.6, -6.5
NCCC(O)C=S: NCCC(=O)CS, -13.6, -14.0
O=C(O)N1CCC(=C(O)O)C1: O=C(O)C1CCN(C(=O)O)C1, -25.3, -24.4
[O-][N+](O)=C1CCN(CO)CC1: O=[N+]([O-])C1CCN(CO)CC1, -11.7, -11.8
C=C(O)OCC#CCN(C)C: CC(=O)OCC#CCN(C)C, -25.8, -26.5
CSC=C(O)SCc1ccc(C#N)cc1: CSCC(=O)SCc1ccc(C#N)cc1, -13.8, -13.9
CC#CCC(C)=O: CC#CC=C(C)O, 2.7, 3.4
C=C(O)CC#CC: CC#CC=C(C)O, -8.6, -8.5
CC(=O)OC(C=C(N)O)CCC#N: CC(=O)OC(CCC#N)CC(N)=O, -17.8, -17.9
CC(=O)OC(CCC#N)CC(=N)O: CC(=O)OC(CCC#N)CC(N)=O, -12.9, -12.2
C=C(O)OC(CCC#N)CC(=N)O: CC(=O)OC(CCC#N)CC(N)=O, -38.0, -39.3
C=C(O)OC(C=C(N)O)CCC#N: CC(=O)OC(CCC#N)CC(N)=O, -49.1, -49.3
C=C(O)Oc1cc(=O)c2ccccc2o1: CC(=O)Oc1cc(=O)c2ccccc2o1, -24.9, -25.3
N#CC=C(O)C(=O)C#N: N#CCC(=O)C(=O)C#N, 3.2, 2.2